# Conformers (calculated, gas phase, atoms numbered as in the SMILES, hydrogens last, from a machine-learned potential, ±0.1 kcal/mol)

## C/C=C/C=C\C=C/c1ccc(Cl)cc1

conformer  shape                                                  ΔE (kcal/mol)
1          C2-C3-C4-C5 178°; C4-C5-C6-C7 174°; C6-C7-C8-C9 144°   0.00
2          C2-C3-C4-C5 -172°; C4-C5-C6-C7 48°; C6-C7-C8-C9 -145°  2.42
3          C2-C3-C4-C5 37°; C4-C5-C6-C7 -168°; C6-C7-C8-C9 34°    2.52
4          C2-C3-C4-C5 45°; C4-C5-C6-C7 -177°; C6-C7-C8-C9 137°   3.94

## C/C=C/C=C\C=C\c1ccc(Cl)cc1

conformer  shape                                                 ΔE (kcal/mol)
1          C2-C3-C4-C5 -179°; C4-C5-C6-C7 179°; C6-C7-C8-C9 -5°  0.00
2          C2-C3-C4-C5 41°; C4-C5-C6-C7 -173°; C6-C7-C8-C9 10°   3.03
3          C2-C3-C4-C5 174°; C4-C5-C6-C7 -39°; C6-C7-C8-C9 -14°  3.37
4          C2-C3-C4-C5 -176°; C4-C5-C6-C7 39°; C6-C7-C8-C9 14°   3.38

## C/C=C/C=C/C=C/c1ccc(OC)cc1

conformer  shape                                                                          ΔE (kcal/mol)
1          C2-C3-C4-C5 -179°; C4-C5-C6-C7 -180°; C6-C7-C8-C9 0°; C10-C11-O12-C13 180°     0.00
2          C2-C3-C4-C5 -180°; C4-C5-C6-C7 -179°; C6-C7-C8-C9 -175°; C10-C11-O12-C13 179°  0.21
3          C2-C3-C4-C5 27°; C4-C5-C6-C7 -179°; C6-C7-C8-C9 1°; C10-C11-O12-C13 -179°      3.19
4          C2-C3-C4-C5 4°; C4-C5-C6-C7 179°; C6-C7-C8-C9 -3°; C10-C11-O12-C13 -179°       3.44
5          C2-C3-C4-C5 -179°; C4-C5-C6-C7 27°; C6-C7-C8-C9 -167°; C10-C11-O12-C13 180°    3.52